## Conformers, computed (isolated molecules, atoms numbered as in the SMILES, hydrogens last, from a machine-learned potential, ±0.4 kJ/mol)

### O=C(O)[C@H](Br)CCc1ccc(F)cc1

| conformer | shape | energy above the lowest (kJ/mol) |
| --- | --- | --- |
| 1 | O1-C2-O3-H15 -2°; O1-C2-C4-Br5 103°; C2-C4-C6-C7 -176°; C4-C6-C7-C8 58°; C6-C7-C8-C9 -104° | 0.00 |
| 2 | O1-C2-O3-H15 -3°; O1-C2-C4-Br5 98°; C2-C4-C6-C7 -66°; C4-C6-C7-C8 -58°; C6-C7-C8-C9 -70° | 1.43 |
| 3 | O1-C2-O3-H15 3°; O1-C2-C4-Br5 -112°; C2-C4-C6-C7 -61°; C4-C6-C7-C8 -64°; C6-C7-C8-C9 -78° | 2.58 |
| 4 | O1-C2-O3-H15 2°; O1-C2-C4-Br5 -108°; C2-C4-C6-C7 -173°; C4-C6-C7-C8 59°; C6-C7-C8-C9 -101° | 2.90 |
| 5 | O1-C2-O3-H15 1°; O1-C2-C4-Br5 42°; C2-C4-C6-C7 -175°; C4-C6-C7-C8 58°; C6-C7-C8-C9 -103° | 5.24 |

### O=C(O)C[C@H](Br)CCOc1ccccc1

| conformer | shape | energy above the lowest (kJ/mol) |
| --- | --- | --- |
| 1 | O1-C2-O3-H16 1°; O1-C2-C4-C5 12°; C2-C4-C5-Br6 -169°; C4-C5-C7-C8 -177°; C5-C7-C8-O9 60° | 0.00 |
| 2 | O1-C2-O3-H16 3°; O1-C2-C4-C5 -158°; C2-C4-C5-Br6 -162°; C4-C5-C7-C8 -68°; C5-C7-C8-O9 73° | 1.76 |
| 3 | O1-C2-O3-H16 0°; O1-C2-C4-C5 -29°; C2-C4-C5-Br6 -71°; C4-C5-C7-C8 58°; C5-C7-C8-O9 -73° | 2.19 |
| 4 | O1-C2-O3-H16 1°; O1-C2-C4-C5 -156°; C2-C4-C5-Br6 -178°; C4-C5-C7-C8 50°; C5-C7-C8-O9 -74° | 2.23 |
| 5 | O1-C2-O3-H16 0°; O1-C2-C4-C5 -30°; C2-C4-C5-Br6 -68°; C4-C5-C7-C8 -176°; C5-C7-C8-O9 174° | 3.81 |

### O=C(O)CC[C@H](Br)C1CCC1

| conformer | shape | energy above the lowest (kJ/mol) |
| --- | --- | --- |
| 1 | O1-C2-O3-H12 -1°; O1-C2-C4-C5 -3°; C2-C4-C5-C6 -177°; C4-C5-C6-Br7 -64°; C5-C6-C8-C9 -173° | 0.00 |
| 2 | O1-C2-O3-H12 0°; O1-C2-C4-C5 -5°; C2-C4-C5-C6 -68°; C4-C5-C6-Br7 -63°; C5-C6-C8-C9 63° | 0.36 |
| 3 | O1-C2-O3-H12 2°; O1-C2-C4-C5 27°; C2-C4-C5-C6 85°; C4-C5-C6-Br7 64°; C5-C6-C8-C9 -174° | 2.10 |
| 4 | O1-C2-O3-H12 -1°; O1-C2-C4-C5 -5°; C2-C4-C5-C6 -178°; C4-C5-C6-Br7 -63°; C5-C6-C8-C9 64° | 4.03 |
| 5 | O1-C2-O3-H12 1°; O1-C2-C4-C5 10°; C2-C4-C5-C6 62°; C4-C5-C6-Br7 179°; C5-C6-C8-C9 178° | 4.73 |

### O=C(O)CC[C@H](Br)Cc1ccccc1

| conformer | shape | energy above the lowest (kJ/mol) |
| --- | --- | --- |
| 1 | O1-C2-O3-H15 0°; O1-C2-C4-C5 -3°; C2-C4-C5-C6 -65°; C4-C5-C6-Br7 -61°; C5-C6-C8-C9 -62° | 0.00 |
| 2 | O1-C2-O3-H15 0°; O1-C2-C4-C5 -4°; C2-C4-C5-C6 -68°; C4-C5-C6-Br7 -64°; C5-C6-C8-C9 53° | 1.95 |
| 3 | O1-C2-O3-H15 0°; O1-C2-C4-C5 6°; C2-C4-C5-C6 -175°; C4-C5-C6-Br7 66°; C5-C6-C8-C9 -59° | 4.53 |
| 4 | O1-C2-O3-H15 0°; O1-C2-C4-C5 -2°; C2-C4-C5-C6 -174°; C4-C5-C6-Br7 -62°; C5-C6-C8-C9 -173° | 4.84 |
| 5 | O1-C2-O3-H15 -1°; O1-C2-C4-C5 89°; C2-C4-C5-C6 -67°; C4-C5-C6-Br7 -70°; C5-C6-C8-C9 -67° | 6.11 |